Calculated reaction thermochemistry (isolated molecules, 298.15 K, machine-learned potential, ±0.03 eV)

| reaction | heat of reaction (eV) | ΔG (eV) |
| --- | --- | --- |
| NC(=O)CC=CC(=O)CS + chlorine, ClCl → NC(=O)CC=CC(=O)C(S)Cl + hydrogen chloride, Cl | -1.111 | -1.079 |
| NC(=O)CC=CC(=O)CS + hydroxylamine, NO → NC(=O)CC=CC(CS)=NO + water, O | -0.458 | -0.431 |
| NC(=O)CC=CC(=O)CS + hydrogen bromide, Br → NC(=O)CC(Br)CC(=O)CS | -0.715 | -0.233 |
| NC(=O)CC=CC(=O)CS + hydrogen bromide, Br → NC(=O)CCC(Br)C(=O)CS | -0.638 | -0.176 |